# Calculated bond strengths of COC1COC2c3cn[nH]c3CC12F (gas phase, 298.15 K, from a machine-learned potential, ±2 kJ/mol)

| bond | radicals formed | bond dissociation enthalpy (kJ/mol) |
| --- | --- | --- |
| C-H | COC1COC2c3[c]n[nH]c3CC12F + [H] (hydrogen atom) | 491.0 |
| C-F | COC1COC2[C]1Cc1[nH]ncc12 + [F] (fluorine atom) | 490.9 |
| N-H | COC1COC2C3=C(CC12F)[N]N=C3 + [H] (hydrogen atom) | 446.5 |
| C-H | [CH2]OC1COC2c3cn[nH]c3CC12F + [H] (hydrogen atom) | 405.3 |
| C-H | COC1[CH]OC2c3cn[nH]c3CC12F + [H] (hydrogen atom) | 401.2 |
| C-H | CO[C]1COC2c3cn[nH]c3CC12F + [H] (hydrogen atom) | 399.6 |
| C-H | COC1CO[C]2c3cn[nH]c3CC21F + [H] (hydrogen atom) | 389.1 |
| C-H | COC1COC2c3cn[nH]c3[CH]C12F + [H] (hydrogen atom) | 370.0 |
| C-O | C[O] (methoxy radical) + FC12[CH]COC1c1cn[nH]c1C2 | 358.5 |
| C-O | [CH3] (methyl radical) + [O]C1COC2c3cn[nH]c3CC12F | 351.3 |